Conformers, calculated (isolated molecules, atoms numbered as in the SMILES, hydrogens last, from a machine-learned potential, ±0.1 kcal/mol)

**C[C@@H](SC1CCNCC1)c1nnon1**

| conformer | shape | relative energy (kcal/mol) |
| --- | --- | --- |
| 1 | C1-C2-S3-C4 -171°; C2-S3-C4-C5 180°; C1-C2-C10-N11 163°; S3 on C4 equatorial | 0.00 |
| 2 | C1-C2-S3-C4 61°; C2-S3-C4-C5 -105°; C1-C2-C10-N11 156°; S3 on C4 equatorial | 0.81 |
| 3 | C1-C2-S3-C4 -171°; C2-S3-C4-C5 -174°; C1-C2-C10-N11 160°; S3 on C4 axial | 1.36 |
| 4 | C1-C2-S3-C4 87°; C2-S3-C4-C5 -66°; C1-C2-C10-N11 158°; S3 on C4 equatorial | 1.47 |
| 5 | C1-C2-S3-C4 70°; C2-S3-C4-C5 -136°; C1-C2-C10-N11 -40°; S3 on C4 axial | 2.20 |

**C[C@@](SCC=O)(c1ccccc1N)C(F)(F)c1cncs1**

| conformer | shape | relative energy (kcal/mol) |
| --- | --- | --- |
| 1 | C1-C2-S3-C4 87°; C2-S3-C4-C5 -73°; S3-C4-C5-O6 124°; C1-C2-C7-C8 13°; C11-C12-N13-H32 24° | 0.00 |
| 2 | C1-C2-S3-C4 155°; C2-S3-C4-C5 81°; S3-C4-C5-O6 -143°; C1-C2-C7-C8 124°; C11-C12-N13-H32 17° | 0.89 |
| 3 | C1-C2-S3-C4 70°; C2-S3-C4-C5 89°; S3-C4-C5-O6 94°; C1-C2-C7-C8 10°; C11-C12-N13-H32 -161° | 1.67 |
| 4 | C1-C2-S3-C4 55°; C2-S3-C4-C5 59°; S3-C4-C5-O6 -131°; C1-C2-C7-C8 25°; C11-C12-N13-H32 29° | 1.73 |
| 5 | C1-C2-S3-C4 78°; C2-S3-C4-C5 -112°; S3-C4-C5-O6 -124°; C1-C2-C7-C8 21°; C11-C12-N13-H32 -21° | 1.91 |

**C[C@@H](Sc1[nH]cc(F)c1C(=O)Oc1scnc1NO)[N+](=O)[O-]**

| conformer | shape | relative energy (kcal/mol) |
| --- | --- | --- |
| 1 | C1-C2-S3-C4 -180°; C2-S3-C4-N5 -108°; C7-C9-C10-O11 164°; C9-C10-O12-C13 176°; C10-O12-C13-S14 18° | 0.00 |
| 2 | C1-C2-S3-C4 36°; C2-S3-C4-N5 85°; C7-C9-C10-O11 -154°; C9-C10-O12-C13 -166°; C10-O12-C13-S14 -69°; hydrogen bond N5-H···O22 2.30 Å | 0.12 |
| 3 | C1-C2-S3-C4 -145°; C2-S3-C4-N5 -49°; C7-C9-C10-O11 6°; C9-C10-O12-C13 -178°; C10-O12-C13-S14 -18°; hydrogen bond N5-H···O22 1.95 Å | 1.33 |
| 4 | C1-C2-S3-C4 -171°; C2-S3-C4-N5 -90°; C7-C9-C10-O11 20°; C9-C10-O12-C13 -167°; C10-O12-C13-S14 -98° | 1.74 |
| 5 | C1-C2-S3-C4 -153°; C2-S3-C4-N5 -30°; C7-C9-C10-O11 -173°; C9-C10-O12-C13 -177°; C10-O12-C13-S14 -128°; hydrogen bond N5-H···O21 1.92 Å; hydrogen bond N18-H···O11 2.24 Å; hydrogen bond O19-H···N16 2.08 Å | 3.42 |